Deprotonation enthalpies of CCc1cc[nH]c1C, computed (gas phase, 298.15 K, ±0.02 eV)

ion formed: atom | deprotonation enthalpy (eV)
CCc1cc[n-]c1C: N | 15.578